**Computed geometry of CNc1ccn(C(=O)O[C@@H]2CCCN[C@H]3CCC[C@H]32)c1, C15H23N3O2 (isolated molecules, Å, at the energy minimum)**

Rotational constants (GHz): 0.645, 0.170, 0.148

43
C15H23N3O2
C 1.4715 -0.7159 -3.8506
C -2.6357 -0.7967 3.6193
C 0.0753 -0.1487 -1.1063
H -4.8798 -0.9065 3.5350
C -1.9109 -0.3488 0.1464
N 1.7563 0.5823 -3.2434
N -2.3832 -1.0080 4.9722
H 3.0721 -0.3984 -1.9201
H 1.3795 -0.5688 -4.9271
C 0.1876 -1.3405 -3.3319
C 3.2232 1.7617 -1.6747
H -0.6603 -0.7313 -3.6515
H -0.7812 -2.0425 -1.5639
C 0.1260 -1.4940 -1.8162
H 1.5775 3.0942 -2.0554
H -0.6526 0.2244 5.1311
O -2.5961 -0.2549 -0.8408
N -2.4267 -0.5222 1.4205
H -0.3660 -1.5124 4.9524
C 1.3029 1.9132 -0.2583
O -0.5782 -0.3031 0.1838
H 0.2647 2.2432 -0.2389
H 0.0729 -2.3227 -3.7946
C -3.7785 -0.6124 1.6808
H -3.0674 -0.5592 5.5591
H -4.4832 -0.5469 0.8730
H -0.6462 -0.5801 2.6276
H -0.9646 -0.8847 6.4852
C -3.9418 -0.7858 3.0206
H 2.3571 1.1026 -3.8679
H 2.5909 3.6331 -0.7171
H -0.5178 0.5507 -1.6938
H 1.6782 1.9868 0.7623
H 2.3051 -1.4164 -3.6864
C -1.0224 -0.7703 5.4062
H 1.8553 -0.1740 0.0193
H 3.7892 2.0888 -2.5482
C 2.4242 0.4881 -1.9443
H 0.9740 -2.0773 -1.4451
C -1.7173 -0.6266 2.6196
C 1.4235 0.4532 -0.7650
H 3.9364 1.5705 -0.8699
C 2.1667 2.7563 -1.2033